**Geometry and vibrations of CC#CCl, C3H3Cl (computed, gas phase, Å, at the energy minimum)**

7
C3H3Cl
C 0.605 -0.008 -0.845
C -0.246 0.001 0.340
C -0.946 0.011 1.319
Cl -1.897 0.026 2.655
H 0.814 -1.028 -1.160
H 0.119 0.510 -1.669
H 1.551 0.488 -0.641

Vibrational wavenumbers, cm⁻¹: 184, 184, 361, 361, 585, 1057, 1057, 1103, 1421, 1492, 1492, 2305, 3053, 3129, 3130
Zero-point energy: 125.1 kJ/mol
Entropy at 298.15 K (vibrations below 60 cm^-1 counted as 60): 283.3 J/(mol K)
Rotational constants (GHz): 161.185, 2.235, 2.235